Computed heats of reaction (isolated molecules, 298.15 K, machine-learned potential, ±1.2 kcal/mol)

reaction	ΔH (kcal/mol)	ΔG (kcal/mol)
CNc1cc(C(CCC(F)F)=Nc2ncc(O)nn2)nc(CN)n1 + methane (C) = CC(F)F + CCC(=Nc1ncc(O)nn1)c1cc(NC)nc(CN)n1	3.0	0.1
CNc1cc(C(CCC(F)F)=Nc2ncc(O)nn2)nc(CN)n1 + chlorine (ClCl) = CNc1cc(C(CCC(F)F)=Nc2nnc(O)c(Cl)n2)nc(CN)n1 + hydrogen chloride (Cl)	-27.6	-26.8